# Electron affinities of radicals, calculated (isolated molecules, 298.15 K, ±3 kJ/mol)

| radical | anion | electron affinity (kJ/mol) |
| --- | --- | --- |
| [CH2]S(=O)C(CCc1ccccc1)(OC)OC | [CH2-]S(=O)C(CCc1ccccc1)(OC)OC | 182 |
| O=C[C](O)CC(=O)COc1ccccc1 | O=C[C-](O)CC(=O)COc1ccccc1 | 196 |
| O=CC(O)CC(=O)[CH]Oc1ccccc1 | O=CC(O)CC(=O)[CH-]Oc1ccccc1 | 240 |
| CN([CH]S(C)(=O)=O)C(=O)CC(N)=O | CN([CH-]S(C)(=O)=O)C(=O)CC(N)=O | 247 |
| O=CC(O)[CH]C(=O)COc1ccccc1 | O=CC(O)[CH-]C(=O)COc1ccccc1 | 270 |
| CN(CS(C)(=O)=O)C(=O)[CH]C(N)=O | CN(CS(C)(=O)=O)C(=O)[CH-]C(N)=O | 272 |
| [CH2]S(=O)(=O)CN(C)C(=O)CC(N)=O | [CH2-]S(=O)(=O)CN(C)C(=O)CC(N)=O | 275 |
| [O]C(C=O)CC(=O)COc1ccccc1 | O=CC([O-])CC(=O)COc1ccccc1 | 299 |
| CN(CS(C)(=O)=O)C(=O)CC([NH])=O | CN(CS(C)(=O)=O)C(=O)CC([NH-])=O | 361 |